# Conformers, calculated (isolated molecules, atoms numbered as in the SMILES, hydrogens last, ±0.4 kJ/mol)

## O=C(OCF)c1cccc(CO)c1

conformer: shape | relative energy (kJ/mol)
1: O1-C2-O3-C4 3°; C2-O3-C4-F5 82°; O1-C2-C6-C7 -3°; C9-C10-C11-O12 129°; C10-C11-O12-H21 -56° | 0.0
2: O1-C2-O3-C4 3°; C2-O3-C4-F5 83°; O1-C2-C6-C7 179°; C9-C10-C11-O12 0°; C10-C11-O12-H21 178° | 1.1
3: O1-C2-O3-C4 3°; C2-O3-C4-F5 84°; O1-C2-C6-C7 -179°; C9-C10-C11-O12 -143°; C10-C11-O12-H21 -169° | 3.8
4: O1-C2-O3-C4 0°; C2-O3-C4-F5 -178°; O1-C2-C6-C7 -179°; C9-C10-C11-O12 4°; C10-C11-O12-H21 -179° | 6.7
5: O1-C2-O3-C4 0°; C2-O3-C4-F5 -178°; O1-C2-C6-C7 2°; C9-C10-C11-O12 5°; C10-C11-O12-H21 -179° | 6.9

## O=C(OCF)c1cccc(Cc2ccccc2)c1

1: O1-C2-O3-C4 4°; C2-O3-C4-F5 83°; O1-C2-C6-C7 -178°; C9-C10-C11-C12 -53°; C10-C11-C12-C13 116° | 0.0
2: O1-C2-O3-C4 3°; C2-O3-C4-F5 84°; O1-C2-C6-C7 1°; C9-C10-C11-C12 -62°; C10-C11-C12-C13 117° | 0.4
3: O1-C2-O3-C4 3°; C2-O3-C4-F5 84°; O1-C2-C6-C7 2°; C9-C10-C11-C12 -178°; C10-C11-C12-C13 87° | 0.9
4: O1-C2-O3-C4 -3°; C2-O3-C4-F5 -85°; O1-C2-C6-C7 -2°; C9-C10-C11-C12 -1°; C10-C11-C12-C13 88° | 1.3
5: O1-C2-O3-C4 4°; C2-O3-C4-F5 84°; O1-C2-C6-C7 2°; C9-C10-C11-C12 -81°; C10-C11-C12-C13 98° | 1.6

## O=C(OCF)c1cccc(Cl)c1

1: O1-C2-O3-C4 4°; C2-O3-C4-F5 84°; O1-C2-C6-C7 4° | 0.0
2: O1-C2-O3-C4 3°; C2-O3-C4-F5 84°; O1-C2-C6-C7 -178° | 0.3
3: O1-C2-O3-C4 0°; C2-O3-C4-F5 -180°; O1-C2-C6-C7 -180° | 5.6
4: O1-C2-O3-C4 0°; C2-O3-C4-F5 179°; O1-C2-C6-C7 1° | 5.6

## O=C(OCF)c1ccccc1

1: O1-C2-O3-C4 2°; C2-O3-C4-F5 85°; O1-C2-C6-C7 -178° | 0.0
2: O1-C2-O3-C4 0°; C2-O3-C4-F5 -180°; O1-C2-C6-C7 -1° | 5.4

## O=C(OCO)c1cccc(-c2ccccc2)c1

1: O1-C2-O3-C4 2°; C2-O3-C4-O5 -69°; O3-C4-O5-H20 73°; O1-C2-C6-C7 -2°; C9-C10-C11-C12 142°; hydrogen bond O5-H···O1 2.21 Å | 0.0
2: O1-C2-O3-C4 -2°; C2-O3-C4-O5 68°; O3-C4-O5-H20 -73°; O1-C2-C6-C7 179°; C9-C10-C11-C12 142°; hydrogen bond O5-H···O1 2.20 Å | 0.0
3: O1-C2-O3-C4 -1°; C2-O3-C4-O5 68°; O3-C4-O5-H20 -73°; O1-C2-C6-C7 2°; C9-C10-C11-C12 143°; hydrogen bond O5-H···O1 2.20 Å | 0.3
4: O1-C2-O3-C4 1°; C2-O3-C4-O5 -179°; O3-C4-O5-H20 -71°; O1-C2-C6-C7 -1°; C9-C10-C11-C12 141° | 15.1

## O=C(OCO)c1cccc(Br)c1

1: O1-C2-O3-C4 -1°; C2-O3-C4-O5 68°; O3-C4-O5-H15 -74°; O1-C2-C6-C7 3°; hydrogen bond O5-H···O1 2.22 Å | 0.0
2: O1-C2-O3-C4 -2°; C2-O3-C4-O5 68°; O3-C4-O5-H15 -74°; O1-C2-C6-C7 -179°; hydrogen bond O5-H···O1 2.21 Å | 0.2
3: O1-C2-O3-C4 0°; C2-O3-C4-O5 180°; O3-C4-O5-H15 -71°; O1-C2-C6-C7 -3° | 14.7
4: O1-C2-O3-C4 0°; C2-O3-C4-O5 178°; O3-C4-O5-H15 73°; O1-C2-C6-C7 -178° | 15.0